Electron affinities of radicals (computed, gas phase, 298.15 K, ±0.03 eV)

| radical | anion | electron affinity (eV) |
| --- | --- | --- |
| [S]c1ccnc(Cc2ccccc2)n1 | [S-]c1ccnc(Cc2ccccc2)n1 | 3.169 |